Calculated electron affinities of radicals (isolated molecules, 298.15 K, machine-learned potential, ±2 kJ/mol)

radical: anion; electron affinity (kJ/mol)
- CC1CC([NH])CCC1=O: CC1CC([NH-])CCC1=O; 127.0
- C[C]1CC(N)CCC1=O: C[C-]1CC(N)CCC1=O; 151.9
- CC1CC(N)C[CH]C1=O: CC1CC(N)C[CH-]C1=O; 163.2
- C[C]1CC(O)CCC1=O: C[C-]1CC(O)CCC1=O; 167.5
- C[C]1CC(F)CCC1=O: C[C-]1CC(F)CCC1=O; 168.8
- CC1CC(O)C[CH]C1=O: CC1CC(O)C[CH-]C1=O; 183.2
- CC1CC(F)C[CH]C1=O: CC1CC(F)C[CH-]C1=O; 184.5
- CC1CC([O])CCC1=O: CC1CC([O-])CCC1=O; 233.6